# Enthalpies of isomers of C7H14N2O2 (calculated, isolated molecules, 298.15 K, ±2 kJ/mol)

{"isomer": "CC(=O)NC[C@@H](C)NC(C)=O", "enthalpy_above_the_lowest_of_these_kj_per_mol": 0.0}
{"isomer": "CO[C@@H]1CCC[C@@H](C(N)=O)N1", "enthalpy_above_the_lowest_of_these_kj_per_mol": 89.0}
{"isomer": "COC(=O)[C@@H]1CCC[C@H](N)N1", "enthalpy_above_the_lowest_of_these_kj_per_mol": 96.1}
{"isomer": "CC(=O)N[C@@H](CC=O)CCN", "enthalpy_above_the_lowest_of_these_kj_per_mol": 100.8}
{"isomer": "CO[C@@](O)(CCC#N)N(C)C", "enthalpy_above_the_lowest_of_these_kj_per_mol": 193.5}
{"isomer": "CC(C)CC(=O)O/N=C/CN", "enthalpy_above_the_lowest_of_these_kj_per_mol": 254.5}